## Enthalpies of isomers of C14H11ClOS (calculated, gas phase, 298.15 K, from a machine-learned potential, ±0.3 kcal/mol)

isomer,enthalpy above the lowest of these (kcal/mol)
O=C(/C=C\c1ccc(Cl)cc1)Cc1cccs1,4.1
O=C(/C=C/c1ccc(Cl)cc1)Cc1cccs1,0.0